Isomers (computed, isolated molecules, 298.15 K):

C7H13OP (±0.8 kJ/mol):

| isomer | enthalpy above the lowest of these (kJ/mol) |
| --- | --- |
| CP(C)(=O)/C=C/C1CC1 | 0.0 |
| CP(C)(=O)/C=C\C1CC1 | 6.0 |

C12H13BrO (±1 kJ/mol):

| isomer | enthalpy above the lowest of these (kJ/mol) |
| --- | --- |
| O=C(/C=C/CCc1ccccc1)CBr | 0.0 |
| O=C(/C=C\CCc1ccccc1)CBr | 5.2 |

C10H11NO (±0.9 kJ/mol):

| isomer | enthalpy above the lowest of these (kJ/mol) |
| --- | --- |
| OC/C=C/C=C/c1ccncc1 | 0.0 |
| OC/C=C\C=C\c1ccncc1 | 7.3 |
| OC/C=C/C=C\c1ccncc1 | 10.6 |
| OC/C=C\C=C/c1ccncc1 | 17.7 |

C5H6BrN (±0.7 kJ/mol):

| isomer | enthalpy above the lowest of these (kJ/mol) |
| --- | --- |
| C#CC/N=C/CBr | 0.0 |
| C#CC/N=C\CBr | 13.8 |

C14H21N7O2S (±4 kJ/mol):

| isomer | enthalpy above the lowest of these (kJ/mol) |
| --- | --- |
| O=C(N[C@H]1[C@H]2CCNC[C@H]2C[C@H]2CCS[C@@H]21)O/N=C/c1nn[nH]n1 | 0.0 |
| CN(c1cccc(N)c1NN)[C@H]1CC[C@H](C#N)S[C@@]1(NO)C(N)=O | 36.9 |
| O=S(=O)(c1ccnnc1)N(C[C@H]1CCCCNCC1)c1nc[nH]n1 | 44.0 |
| CC(C)(CS)c1cc(/N=N/[C@H]2CC[C@@]2(N)COc2cnno2)[nH]n1 | 223.1 |

C12H15N3O2S (±1.2 kJ/mol):

| isomer | enthalpy above the lowest of these (kJ/mol) |
| --- | --- |
| CS[C@]1(NN)C[C@H]1/N=C/c1cccc(C(=O)O)c1 | 0.0 |
| CS[C@]1(NN)C[C@@H]1/N=C/c1cccc(C(=O)O)c1 | 0.3 |
| CS[C@]1(NN)C[C@H]1/N=C\c1cccc(C(=O)O)c1 | 27.7 |
| CS[C@]1(NN)C[C@@H]1/N=C\c1cccc(C(=O)O)c1 | 28.0 |